**Computed enthalpies of homolysis (gas phase, 298.15 K, some bonds left out, ±1.8 kJ/mol)**

C#CCC1CC1=O:

bond: radicals formed, enthalpy of homolysis (kJ/mol)
C-C: [C]#C + [CH2]C1CC1=O, 506.5
C-H: [C]#CCC1CC1=O + [H], 558.1
C-H: C#C[CH]C1CC1=O + [H], 360.5
C-H: C#CC[C]1CC1=O + [H], 410.8

C=C(C)C1CC1=O:

C-C: C=[C]C1CC1=O + [CH3], 409.6
C-H: [CH]=C(C)C1CC1=O + [H], 469.2
C-H: [CH2]C(=C)C1CC1=O + [H], 373.9
C-H: C=C(C)[C]1CC1=O + [H], 371.9

C=CCC1CC1=O:

C-C: [CH]=C + [CH2]C1CC1=O, 407.0
C-H: [CH]=CCC1CC1=O + [H], 465.1
C-H: C=[C]CC1CC1=O + [H], 451.4
C-H: C=C[CH]C1CC1=O + [H], 351.3
C-H: C=CC[C]1CC1=O + [H], 404.8